## Enthalpies of isomers of C6H10N2O4 (calculated, gas phase, 298.15 K, ±0.01 eV)

isomer: relative enthalpy (eV)
- CC(=O)OCC(=O)O/N=C/CN: 0.000
- CC(=O)OCC(=O)O/N=C\CN: 0.015